# Conformers, computed (isolated molecules, atoms numbered as in the SMILES, hydrogens last, from a machine-learned potential, ±0.1 kcal/mol)

## CP(C)/C=C/C(=O)Cc1ccc([N+](=O)[O-])cc1

conformer: shape, relative energy (kcal/mol)
1: C1-P2-C4-C5 -23°; C4-C5-C6-O7 -176°; C5-C6-C8-C9 -78°; C6-C8-C9-C10 128°; C11-C12-N13-O14 -2°, 0.00
2: C1-P2-C4-C5 -125°; C4-C5-C6-O7 2°; C5-C6-C8-C9 -63°; C6-C8-C9-C10 -64°; C11-C12-N13-O14 -1°, 0.44
3: C1-P2-C4-C5 126°; C4-C5-C6-O7 1°; C5-C6-C8-C9 -70°; C6-C8-C9-C10 -67°; C11-C12-N13-O14 -179°, 1.58
4: C1-P2-C4-C5 -138°; C4-C5-C6-O7 -2°; C5-C6-C8-C9 -68°; C6-C8-C9-C10 -61°; C11-C12-N13-O14 1°, 1.61
5: C1-P2-C4-C5 -122°; C4-C5-C6-O7 6°; C5-C6-C8-C9 -70°; C6-C8-C9-C10 115°; C11-C12-N13-O14 -1°, 1.66

## CP(C)/C=C\C(=O)Cc1ccc([N+](=O)[O-])cc1

1: C1-P2-C4-C5 177°; C4-C5-C6-O7 -11°; C5-C6-C8-C9 -72°; C6-C8-C9-C10 -59°; C11-C12-N13-O14 -178°, 0.00
2: C1-P2-C4-C5 -176°; C4-C5-C6-O7 9°; C5-C6-C8-C9 66°; C6-C8-C9-C10 -115°; C11-C12-N13-O14 -179°, 0.01
3: C1-P2-C4-C5 -72°; C4-C5-C6-O7 6°; C5-C6-C8-C9 -79°; C6-C8-C9-C10 115°; C11-C12-N13-O14 2°, 0.08
4: C1-P2-C4-C5 -152°; C4-C5-C6-O7 178°; C5-C6-C8-C9 -73°; C6-C8-C9-C10 153°; C11-C12-N13-O14 180°, 1.31

## C=C[C@H](O)S

1: C1-C2-C3-O4 6°; C2-C3-O4-H10 -167°; C2-C3-S5-H11 53°, 0.00
2: C1-C2-C3-O4 -1°; C2-C3-O4-H10 -71°; C2-C3-S5-H11 -171°, 0.28
3: C1-C2-C3-O4 -127°; C2-C3-O4-H10 -166°; C2-C3-S5-H11 55°, 1.04
4: C1-C2-C3-O4 -121°; C2-C3-O4-H10 -70°; C2-C3-S5-H11 179°, 1.37
5: C1-C2-C3-O4 10°; C2-C3-O4-H10 57°; C2-C3-S5-H11 50°, 2.44

## C#CCBCc1ccc(Cl)cc1

1: C2-C3-B4-C5 -7°; C3-B4-C5-C6 -93°; B4-C5-C6-C7 89°, 0.00
2: C2-C3-B4-C5 0°; C3-B4-C5-C6 180°; B4-C5-C6-C7 -89°, 1.51
3: C2-C3-B4-C5 180°; C3-B4-C5-C6 0°; B4-C5-C6-C7 -89°, 1.75

## CC[C@H]1CS[C@H]2CCS[C@]2(C)[C@@]1(F)Br

1: C1-C2-C3-C4 85°; C2 on C3 axial; C7 on C6 equatorial; S9 on C10 equatorial; C11 on C10 axial; F13 on C12 axial; Br14 on C12 equatorial, 0.00
2: C1-C2-C3-C4 178°; C2 on C3 axial; C7 on C6 equatorial; S9 on C10 equatorial; C11 on C10 axial; F13 on C12 axial; Br14 on C12 equatorial, 3.94
3: C1-C2-C3-C4 72°, 4.91

## CC[C@H]1CS[C@H]2CCS[C@@]2(C)[C@]1(F)Br

1: C1-C2-C3-C4 64°; C2 on C3 equatorial; C7 on C6 axial; S9 on C10 equatorial; C11 on C10 axial; F13 on C12 axial; Br14 on C12 equatorial, 0.00
2: C1-C2-C3-C4 -66°; C2 on C3 equatorial; C7 on C6 axial; S9 on C10 equatorial; C11 on C10 axial; F13 on C12 axial; Br14 on C12 equatorial, 0.82
3: C1-C2-C3-C4 114°; C2 on C3 equatorial; C7 on C6 axial; S9 on C10 equatorial; C11 on C10 axial; F13 on C12 axial; Br14 on C12 equatorial, 0.90
4: C1-C2-C3-C4 74°, 4.29
5: C1-C2-C3-C4 58°, 4.38